## Computed conformers (gas phase, atoms numbered as in the SMILES, hydrogens last, from a machine-learned potential, ±0.004 eV)

### O=C(O[C@@H]1CC[C@@H]2[C@@H]3CCC[C@H]3[C@@H]2C1)C1CCC1

| conformer | shape | relative energy (eV) |
| --- | --- | --- |
| 1 | O1-C2-O3-C4 0°; C2-O3-C4-C5 -159°; O1-C2-C15-C16 115° | 0.000 |
| 2 | O1-C2-O3-C4 -2°; C2-O3-C4-C5 -87°; O1-C2-C15-C16 -146° | 0.022 |
| 3 | O1-C2-O3-C4 2°; C2-O3-C4-C5 -158°; O1-C2-C15-C16 5° | 0.134 |
| 4 | O1-C2-O3-C4 1°; C2-O3-C4-C5 -156°; O1-C2-C15-C16 -4° | 0.138 |
| 5 | O1-C2-O3-C4 2°; C2-O3-C4-C5 -155°; O1-C2-C15-C16 149° | 0.163 |

### O=C(O[C@@H]1CC[C@@H]2[C@@H]3CCC[C@H]3[C@H]2C1)C1CCC1

| conformer | shape | relative energy (eV) |
| --- | --- | --- |
| 1 | O1-C2-O3-C4 1°; C2-O3-C4-C5 -152°; O1-C2-C15-C16 35°; O3 on C4 axial; C8 on C7 equatorial; C12 on C13 equatorial | 0.000 |
| 2 | O1-C2-O3-C4 -1°; C2-O3-C4-C5 -150°; O1-C2-C15-C16 78°; O3 on C4 axial; C8 on C7 equatorial; C12 on C13 equatorial | 0.004 |
| 3 | O1-C2-O3-C4 -1°; C2-O3-C4-C5 -150°; O1-C2-C15-C16 98°; O3 on C4 axial; C8 on C7 equatorial; C12 on C13 equatorial | 0.008 |
| 4 | O1-C2-O3-C4 2°; C2-O3-C4-C5 -152°; O1-C2-C15-C16 147°; O3 on C4 axial; C8 on C7 equatorial; C12 on C13 equatorial | 0.024 |
| 5 | O1-C2-O3-C4 0°; C2-O3-C4-C5 -152°; O1-C2-C15-C16 -60°; O3 on C4 axial; C8 on C7 equatorial; C12 on C13 equatorial | 0.047 |

### OCCCO[C@@H]1C[C@H](SCc2nnsc2S)O1

| conformer | shape | relative energy (eV) |
| --- | --- | --- |
| 1 | H18-O1-C2-C3 -57°; O1-C2-C3-C4 -59°; C2-C3-C4-O5 -179°; C3-C4-O5-C6 -162°; C4-O5-C6-C7 166°; hydrogen bond O1-H···N13 2.18 Å | 0.000 |
| 2 | H18-O1-C2-C3 41°; O1-C2-C3-C4 -74°; C2-C3-C4-O5 55°; C3-C4-O5-C6 -179°; C4-O5-C6-C7 167°; hydrogen bond O1-H···O5 1.92 Å | 0.009 |
| 3 | H18-O1-C2-C3 49°; O1-C2-C3-C4 57°; C2-C3-C4-O5 -179°; C3-C4-O5-C6 149°; C4-O5-C6-C7 43° | 0.072 |
| 4 | H18-O1-C2-C3 63°; O1-C2-C3-C4 177°; C2-C3-C4-O5 174°; C3-C4-O5-C6 180°; C4-O5-C6-C7 175° | 0.125 |
| 5 | H18-O1-C2-C3 179°; O1-C2-C3-C4 -63°; C2-C3-C4-O5 178°; C3-C4-O5-C6 79°; C4-O5-C6-C7 168° | 0.137 |

### C=C/C=C(/C=C)C(=O)N(C)C

| conformer | shape | relative energy (eV) |
| --- | --- | --- |
| 1 | C1-C2-C3-C4 178°; C3-C4-C5-C6 -179°; C3-C4-C7-O8 83°; C4-C7-N9-C10 -179° | 0.000 |
| 2 | C1-C2-C3-C4 -179°; C3-C4-C5-C6 -36°; C3-C4-C7-O8 -112°; C4-C7-N9-C10 -179° | 0.103 |
| 3 | C1-C2-C3-C4 31°; C3-C4-C5-C6 180°; C3-C4-C7-O8 -100°; C4-C7-N9-C10 -4° | 0.110 |

### C=C/C=C(\C=C)C(=O)N(C)C

| conformer | shape | relative energy (eV) |
| --- | --- | --- |
| 1 | C1-C2-C3-C4 -180°; C3-C4-C5-C6 -176°; C3-C4-C7-O8 73°; C4-C7-N9-C10 -177° | 0.000 |
| 2 | C1-C2-C3-C4 -176°; C3-C4-C5-C6 45°; C3-C4-C7-O8 124°; C4-C7-N9-C10 -23° | 0.068 |
| 3 | C1-C2-C3-C4 175°; C3-C4-C5-C6 -41°; C3-C4-C7-O8 56°; C4-C7-N9-C10 25° | 0.127 |
| 4 | C1-C2-C3-C4 41°; C3-C4-C5-C6 -169°; C3-C4-C7-O8 80°; C4-C7-N9-C10 -3° | 0.128 |
| 5 | C1-C2-C3-C4 42°; C3-C4-C5-C6 -176°; C3-C4-C7-O8 -74°; C4-C7-N9-C10 177° | 0.140 |

### COC(=O)c1cc(C)[nH]n1

| conformer | shape | relative energy (eV) |
| --- | --- | --- |
| 1 | C1-O2-C3-O4 0°; O2-C3-C5-C6 -179° | 0.000 |
| 2 | C1-O2-C3-O4 -1°; O2-C3-C5-C6 -1° | 0.034 |
| 3 | C1-O2-C3-O4 169°; O2-C3-C5-C6 164° | 0.316 |